## Calculated proton affinities (gas phase, 298.15 K, from a machine-learned potential, ±0.6 kcal/mol)

### C#Cc1ncc(N(NCC=NO)C(N)=O)nn1

ion formed: atom, proton affinity (kcal/mol)
C#Cc1ncc(N(NCC=NO)C(N)=O)[nH+]n1: N, 221.8
C#Cc1ncc(N(NCC=NO)C(N)=O)n[nH+]1: N, 218.9
C#Cc1ncc(N(NCC=NO)C(N)=[OH+])nn1: O, 216.6
C#Cc1ncc(N(NCC=[NH+]O)C(N)=O)nn1: N, 215.6
C#Cc1nnc(N(NCC=NO)C(N)=O)c[nH+]1: N, 212.4
C#Cc1ncc(N([NH2+]CC=NO)C(N)=O)nn1: N, 211.8

### COCS(=O)(=O)NCC(C)C

COCS(=O)(=[OH+])NCC(C)C: O, 195.8
C[OH+]CS(=O)(=O)NCC(C)C: O, 191.2

### CN(c1nc2c([nH]1)CCCC2)C1CC(C(N)=O)(C(F)F)CCN1

CN(c1[nH]c2c([nH+]1)CCCC2)C1CC(C(N)=O)(C(F)F)CCN1: N, 248.2
CN(c1nc2c([nH]1)CCCC2)C1CC(C(N)=O)(C(F)F)CC[NH2+]1: N, 241.3
C[NH+](c1nc2c([nH]1)CCCC2)C1CC(C(N)=O)(C(F)F)CCN1: N, 221.3